## Heats of reaction (computed, isolated molecules, 298.15 K, ±2 kJ/mol)

reaction: reaction enthalpy (kJ/mol)
CCSSCC(=O)OC + O = CCSSCC(=O)O + CO: 23
CCSSC(Cl)C(=O)O + Cl = CCSSCC(=O)O + ClCl: 102
O=C(O)CSSCCCl + Cl = CCSSCC(=O)O + ClCl: 118
CCSSC + O=C=O = CCSSCC(=O)O: 35
CCSSCC(=O)NC + O = CCSSCC(=O)O + CN: 37
CC(=O)O + CCSSC = CCSSCC(=O)O + C: -3
CCS + O=C(O)CS = CCSSCC(=O)O + [H][H]: 16
CCS + [SiH3]CS = CCSSC[SiH3] + [H][H]: 17
CCSSC([SiH3])Cl + Cl = CCSSC[SiH3] + ClCl: 115
CC(Cl)SSC[SiH3] + Cl = CCSSC[SiH3] + ClCl: 124
CC + CSSC[SiH3] = CCSSC[SiH3] + C: -17
COC(C)=O + CSSC = COC(=O)CSSC + C: -6
CSSCC(=O)OCCl + Cl = COC(=O)CSSC + ClCl: 115
CCSSC + COC=O = COC(=O)CSSC + C: -30
COC(=O)CS + CS = COC(=O)CSSC + [H][H]: 17
COC(=O)CSSCCl + Cl = COC(=O)CSSC + ClCl: 111
CO + CSSCC(=O)O = COC(=O)CSSC + O: -23
CO + O=C(O)CSSCF = COC(=O)CSSCF + O: -25
COC(=O)CSSC(F)Cl + Cl = COC(=O)CSSCF + ClCl: 118
COC(C)=O + CSSCF = COC(=O)CSSCF + C: -2
O=C(CSSCF)OCCl + Cl = COC(=O)CSSCF + ClCl: 114
COC(=O)CS + FCS = COC(=O)CSSCF + [H][H]: 19
CCSSCF + COC=O = COC(=O)CSSCF + C: -27